Vibrations of CS/C=C(\C)CC(C)=O, C7H12OS (calculated, gas phase, harmonic)

Frequencies (harmonic, cm-1): 13, 40, 56, 94, 114, 137, 161, 164, 245, 286, 337, 399, 444, 469, 539, 621, 740, 786, 798, 845, 862, 926, 977, 993, 1002, 1031, 1069, 1077, 1172, 1195, 1262, 1304, 1342, 1362, 1393, 1424, 1468, 1477, 1478, 1484, 1486, 1491, 1494, 1672, 1772, 3031, 3042, 3046, 3048, 3092, 3108, 3115, 3129, 3137, 3141, 3151, 3165
Zero-point energy: 4.755 eV
Entropy at 298.15 K (vibrations below 60 cm^-1 counted as 60): 455.9 J/(mol K)
Rotational constants (GHz): 2.955, 0.616, 0.569